Torsional energies of Clc1cccc(/C=C/Br)c1, calculated (isolated molecules, the rest relaxed at each angle, atoms numbered as in the SMILES, hydrogens last, ±0.4 kJ/mol)

| C5-C6-C7-C8 angle (degrees) | torsional energy (kJ/mol) |
| --- | --- |
| -165 | 0.0 |
| -150 | 0.6 |
| -135 | 3.0 |
| -120 | 7.1 |
| -105 | 11.4 |
| -90 | 13.2 |
| -75 | 11.4 |
| -60 | 7.3 |
| -45 | 3.2 |
| -30 | 0.9 |
| -15 | 0.3 |
| 0 | 0.3 |
| 15 | 0.3 |
| 30 | 0.9 |
| 45 | 3.2 |
| 60 | 7.3 |
| 75 | 11.4 |
| 90 | 13.2 |
| 105 | 11.4 |
| 120 | 7.1 |
| 135 | 3.0 |
| 150 | 0.6 |
| 165 | 0.0 |
| 180 | 0.0 |